Computed geometry (gas phase, Å, at the energy minimum):

19
C5H9BO3S
O -3.66 -1.77 -1.21
H 3.31 1.76 0.34
H -3.99 -1.78 1.15
C 0.86 0.19 0.02
H 1.11 0.14 -1.04
C -0.50 -0.35 0.30
H -0.80 -0.39 1.34
O 3.02 -0.78 0.41
C 2.53 2.40 -0.06
H -3.35 -1.68 -2.11
H -1.03 -0.73 -1.68
O -3.11 -1.43 1.04
H 2.54 2.36 -1.15
C -1.35 -0.78 -0.64
S 0.91 1.93 0.57
B -2.76 -1.35 -0.27
C 1.92 -0.50 0.83
H 2.70 3.43 0.26
H 1.65 -0.67 1.89
SMILES: CS[C@@H](C=O)/C=C/B(O)O